**Calculated geometry and vibrations (gas phase, Å, at the energy minimum)**

CP(C)CC(=O)CC(F)(F)F, C6H10F3OP:

21
CP(C)CC(=O)CC(F)(F)F C6H10F3OP
C 0.8647 -2.2352 2.0867
F -0.0529 -2.8706 1.3410
H -1.4622 -0.6890 -2.7390
F 0.3027 -1.9855 3.2709
H 1.7636 -1.2570 0.4486
H -0.9763 2.6796 -0.8843
F 1.8670 -3.0954 2.2900
P 0.1519 0.5686 -1.4306
C -1.2758 0.3696 -2.5640
C 0.2824 0.0847 1.2741
H 0.4137 2.9153 -1.9677
H 0.6758 2.6187 -0.2475
C -0.6698 -0.0496 0.1233
H -2.1783 0.8324 -2.1630
H 2.1578 -0.5726 2.0464
C 0.0464 2.3681 -1.1003
H -1.5695 0.5297 0.3304
H -0.9239 -1.0960 -0.0466
O 0.2539 1.0303 2.0291
C 1.3650 -0.9779 1.4235
H -1.0362 0.8318 -3.5209

Frequencies (harmonic, cm-1): 19, 37, 48, 104, 124, 138, 187, 203, 218, 257, 277, 335, 340, 423, 497, 542, 549, 599, 659, 701, 734, 748, 812, 845, 848, 866, 905, 939, 965, 973, 1065, 1145, 1180, 1197, 1252, 1288, 1321, 1324, 1336, 1371, 1458, 1465, 1470, 1473, 1477, 1479, 1765, 3028, 3030, 3056, 3081, 3118, 3119, 3128, 3130, 3132, 3154
Zero-point energy: 412 kJ/mol
Entropy at 298.15 K (vibrations below 60 cm^-1 counted as 60): 474.1 J/(mol K)
Rotational constants (GHz): 1.810, 0.470, 0.422

NCc1ccc([N+](=O)[O-])nc1, C6H7N3O2:

18
NCc1ccc([N+](=O)[O-])nc1 C6H7N3O2
H 0.7241 -2.2718 -1.3442
H -1.5339 1.8147 0.0718
N 1.6433 1.0077 2.2501
C -0.0855 0.3401 0.6703
C 0.2558 -1.3757 -0.9729
N -1.0581 -1.2707 -3.0624
H -0.2444 0.3534 2.7895
C 0.2041 0.9672 2.0066
H -0.2869 1.9449 2.0484
C -0.6982 -0.7127 -1.7301
H 2.0848 1.6707 1.6264
C 0.5644 -0.8222 0.2596
N -1.3283 0.3871 -1.3897
C -1.0162 0.9026 -0.1985
H 1.3095 -1.2711 0.9003
O -1.8783 -0.6772 -3.7308
O -0.4871 -2.3054 -3.3871
H 1.8311 1.3186 3.1930

Frequencies (harmonic, cm-1): 25, 45, 93, 179, 223, 278, 320, 351, 418, 432, 511, 540, 638, 652, 701, 784, 805, 851, 875, 881, 954, 997, 1010, 1040, 1076, 1130, 1170, 1180, 1245, 1283, 1321, 1339, 1382, 1409, 1443, 1502, 1516, 1604, 1634, 1649, 1664, 3004, 3066, 3172, 3209, 3249, 3507, 3596
Zero-point energy: 359 kJ/mol
Entropy at 298.15 K (vibrations below 60 cm^-1 counted as 60): 408.4 J/(mol K)
Rotational constants (GHz): 3.511, 0.586, 0.514